Electron affinities of radicals (calculated, isolated molecules, 298.15 K, ±0.5 kcal/mol)

radical: anion; electron affinity (kcal/mol)
C=Cc1ccccc1[NH]: C=Cc1ccccc1[NH-]; 41.1